# Reaction thermochemistry (computed, gas phase, 298.15 K, ±4 kJ/mol)

reaction: type; ΔH (kJ/mol); ΔG (kJ/mol); log10 K
O=C(O)c1ccc(Cc2ccccc2)o1 + chlorine, ClCl ⇌ O=C(O)c1ccc(Cc2ccc(Cl)cc2)o1 + hydrogen chloride, Cl: chlorination of the aromatic ring; -122; -118; 20.7